# Conformers, computed (gas phase, atoms numbered as in the SMILES, hydrogens last, ±0.1 kcal/mol)

## CP(C)[C@H](Br)CC[S@@](C)=O

| conformer | shape | ΔE (kcal/mol) |
| --- | --- | --- |
| 1 | C1-P2-C4-Br5 -52°; P2-C4-C6-C7 -166°; C4-C6-C7-S8 77°; C6-C7-S8-C9 -172° | 0.00 |
| 2 | C1-P2-C4-Br5 53°; P2-C4-C6-C7 -169°; C4-C6-C7-S8 176°; C6-C7-S8-C9 -173° | 0.08 |
| 3 | C1-P2-C4-Br5 -167°; P2-C4-C6-C7 -170°; C4-C6-C7-S8 82°; C6-C7-S8-C9 -169° | 0.40 |
| 4 | C1-P2-C4-Br5 -69°; P2-C4-C6-C7 -179°; C4-C6-C7-S8 172°; C6-C7-S8-C9 -174° | 0.67 |
| 5 | C1-P2-C4-Br5 -52°; P2-C4-C6-C7 -58°; C4-C6-C7-S8 -62°; C6-C7-S8-C9 -173° | 0.70 |

## C#CC[C@H](NP(C)C)C(=O)O

| conformer | shape | ΔE (kcal/mol) |
| --- | --- | --- |
| 1 | C2-C3-C4-N5 50°; C3-C4-N5-P6 90°; C4-N5-P6-C7 165°; C3-C4-C9-O10 -37°; C4-C9-O11-H23 -4° | 0.00 |
| 2 | C2-C3-C4-N5 51°; C3-C4-N5-P6 104°; C4-N5-P6-C7 62°; C3-C4-C9-O10 -46°; C4-C9-O11-H23 -3° | 0.18 |
| 3 | C2-C3-C4-N5 60°; C3-C4-N5-P6 64°; C4-N5-P6-C7 154°; C3-C4-C9-O10 113°; C4-C9-O11-H23 177° | 0.62 |
| 4 | C2-C3-C4-N5 57°; C3-C4-N5-P6 74°; C4-N5-P6-C7 -102°; C3-C4-C9-O10 -61°; C4-C9-O11-H23 -178° | 1.78 |
| 5 | C2-C3-C4-N5 -63°; C3-C4-N5-P6 151°; C4-N5-P6-C7 -163°; C3-C4-C9-O10 -97°; C4-C9-O11-H23 -178° | 2.96 |

## O=COCCc1ccccc1

| conformer | shape | ΔE (kcal/mol) |
| --- | --- | --- |
| 1 | O1-C2-O3-C4 0°; C2-O3-C4-C5 -82°; O3-C4-C5-C6 -179°; C4-C5-C6-C7 -81° | 0.00 |
| 2 | O1-C2-O3-C4 0°; C2-O3-C4-C5 -180°; O3-C4-C5-C6 -180°; C4-C5-C6-C7 -89° | 0.43 |
| 3 | O1-C2-O3-C4 0°; C2-O3-C4-C5 176°; O3-C4-C5-C6 -66°; C4-C5-C6-C7 -88° | 0.59 |

## C=C=CCC(C)=O

| conformer | shape | ΔE (kcal/mol) |
| --- | --- | --- |
| 1 | C2-C3-C4-C5 -131°; C3-C4-C5-C6 167° | 0.00 |
| 2 | C2-C3-C4-C5 112°; C3-C4-C5-C6 -84° | 0.08 |
| 3 | C2-C3-C4-C5 -7°; C3-C4-C5-C6 -77° | 0.94 |
| 4 | C2-C3-C4-C5 -107°; C3-C4-C5-C6 -58° | 0.96 |

## O/N=C(/Br)Cc1ccco1

| conformer | shape | ΔE (kcal/mol) |
| --- | --- | --- |
| 1 | H11-O1-N2-C3 178°; N2-C3-C5-C6 -127°; C3-C5-C6-C7 -118° | 0.00 |
| 2 | H11-O1-N2-C3 -180°; N2-C3-C5-C6 -98°; C3-C5-C6-C7 10° | 0.31 |
| 3 | H11-O1-N2-C3 -178°; N2-C3-C5-C6 -100°; C3-C5-C6-C7 74° | 0.54 |

## O/N=C(\Br)Cc1ccco1

| conformer | shape | ΔE (kcal/mol) |
| --- | --- | --- |
| 1 | H11-O1-N2-C3 -179°; N2-C3-C5-C6 -120°; C3-C5-C6-C7 -118° | 0.00 |
| 2 | H11-O1-N2-C3 180°; N2-C3-C5-C6 -115°; C3-C5-C6-C7 62° | 0.65 |
| 3 | H11-O1-N2-C3 0°; N2-C3-C5-C6 -118°; C3-C5-C6-C7 -113° | 1.23 |
| 4 | H11-O1-N2-C3 0°; N2-C3-C5-C6 -118°; C3-C5-C6-C7 75° | 1.64 |